# Geometry, computed (isolated molecules, Å, at the energy minimum)

## N=C(Cc1ccc([N+](=O)[O-])cc1)OCB(O)O, C9H11BN2O5

28
N=C(Cc1ccc([N+](=O)[O-])cc1)OCB(O)O C9H11BN2O5
H -1.917 -0.761 -3.689
H -0.607 2.501 -0.539
N -1.378 1.471 1.755
H 2.050 -0.080 -0.813
H 0.989 -1.270 2.715
H -0.734 -0.887 2.594
C 1.178 -1.245 -2.382
B 0.337 0.338 4.117
O 1.020 -3.211 -4.236
C 1.184 -0.223 -1.444
C 0.262 -0.463 2.740
C 0.080 0.617 -1.298
H 1.077 2.133 -0.163
C -1.038 0.420 -2.106
H -0.946 1.638 3.575
H -1.898 1.067 -2.000
O -0.951 -2.585 -4.883
O 1.147 -0.178 5.082
H 2.022 -1.903 -2.510
C 0.051 -1.411 -3.172
C -0.323 1.177 1.101
C 0.078 1.705 -0.255
H -1.954 2.119 1.231
N 0.039 -2.484 -4.173
C -1.063 -0.596 -3.053
H 1.093 0.330 5.895
O 0.588 0.328 1.562
O -0.384 1.456 4.349

Rotational constants (GHz): 1.175, 0.177, 0.164

## Nc1ccc(C[SiH3])cc1, C7H11NSi

20
Nc1ccc(C[SiH3])cc1 C7H11NSi
H -0.236 -0.869 3.210
N 2.326 -0.129 -2.727
C 1.701 0.712 -0.536
C -0.569 0.462 0.292
H 3.280 -0.124 -2.405
H 2.705 1.091 -0.395
Si -1.573 -0.769 2.591
H -2.579 -0.576 3.657
C -1.596 0.658 1.373
H -2.595 0.738 0.942
H -1.883 -0.600 -1.031
H 2.154 -0.919 -3.327
C 0.740 0.921 0.445
H -1.866 -2.030 1.881
H -0.195 -0.967 -2.774
C 0.076 -0.441 -1.868
C -0.877 -0.227 -0.881
H 1.014 1.457 1.345
C 1.381 0.025 -1.707
H -1.408 1.587 1.915

Rotational constants (GHz): 3.722, 0.691, 0.647

## C=C(C)C[C@H](Cl)c1ccc(C#N)cc1, C12H12ClN

26
C=C(C)C[C@H](Cl)c1ccc(C#N)cc1 C12H12ClN
H 0.314 -1.105 3.662
H -1.722 -2.166 0.220
C -0.044 1.040 -0.235
H -1.649 0.291 2.718
Cl -1.509 2.723 1.312
C -0.527 0.730 -2.579
C 0.625 -1.319 2.638
H -2.012 1.117 -1.091
H 0.350 1.415 1.822
H -1.233 0.679 -3.395
C -0.542 -1.234 1.699
C -0.959 0.968 -1.286
C 1.312 0.875 -0.499
C 0.837 0.559 -2.834
C 1.289 0.315 -4.173
N 1.654 0.118 -5.254
H 1.077 -2.307 2.613
C -0.509 1.234 1.180
H -0.322 -3.170 0.893
C -1.326 0.051 1.703
C 1.759 0.633 -1.792
H 2.028 0.936 0.310
H -2.220 -0.053 1.087
H 1.397 -0.590 2.382
C -0.880 -2.244 0.894
H 2.811 0.505 -1.996

Rotational constants (GHz): 0.903, 0.374, 0.307

## CCc1cccc(C(=O)Nc2c[nH]c(OC)c2)c1C(C)=O, C16H18N2O3

39
CCc1cccc(C(=O)Nc2c[nH]c(OC)c2)c1C(C)=O C16H18N2O3
H -0.840 1.253 6.855
C 1.237 -0.283 -1.543
H 0.286 -0.478 0.781
C -0.643 0.971 5.827
C 1.858 -1.534 -3.501
C -0.117 -0.463 -1.854
H -1.623 1.915 -2.154
H 3.258 -0.639 -2.124
C -1.333 1.668 -1.132
C 2.136 1.832 2.334
N 0.981 0.249 0.794
C 2.221 -0.811 -2.375
C -2.467 -2.724 -2.749
H -1.870 -3.572 -3.083
H 2.930 2.252 1.751
O -1.928 -0.497 -0.322
C -1.194 0.177 -1.017
C 0.846 1.501 4.139
H -0.495 0.016 3.224
H 2.619 -1.948 -4.147
H 2.441 2.850 4.184
H -1.509 1.201 5.206
C -1.934 -1.426 -3.353
C -0.490 -1.189 -2.993
N 1.908 2.189 3.652
C 0.514 -1.721 -3.800
C 1.697 0.479 -0.338
H 0.232 -2.278 -4.685
H -2.082 2.028 -0.432
H -0.425 -0.096 5.768
H -0.374 2.153 -0.946
O 0.481 1.732 5.413
C 1.183 0.902 2.015
H -2.554 -0.592 -3.018
H -2.019 -1.463 -4.440
H -3.500 -2.895 -3.051
H -2.425 -2.680 -1.663
C 0.350 0.678 3.158
O 2.646 1.245 -0.383

Rotational constants (GHz): 0.612, 0.162, 0.139

## COc1ccc(/N=C\C2CCCCC2)c(OC(F)(F)F)c1, C15H18F3NO2

39
COc1ccc(/N=C\C2CCCCC2)c(OC(F)(F)F)c1 C15H18F3NO2
H 2.173 -1.318 2.539
C 0.871 -2.382 -1.984
H 2.269 -1.198 0.786
H -0.929 0.798 2.839
C 1.000 1.756 3.051
H -1.043 2.085 -4.290
F 2.119 -2.731 -1.715
C 2.869 0.593 1.843
H -2.480 2.152 -5.333
H -1.631 0.609 -5.098
C -3.237 0.295 -1.478
F 0.064 -3.378 -1.639
H -3.542 -0.687 0.400
O -2.817 1.306 -3.545
C 0.124 0.517 2.895
C -2.848 -0.480 -0.403
H -4.231 0.714 -1.532
H 0.239 -0.122 3.777
H 0.817 2.431 2.210
C -1.066 0.005 -2.478
C 2.479 1.387 3.084
H 0.721 2.295 3.957
H 2.751 1.225 0.957
H 3.090 2.286 3.168
H 2.678 0.782 3.974
C -2.346 0.540 -2.527
C -1.558 -1.017 -0.317
C -0.701 -0.766 -1.378
H -0.134 -2.245 2.392
C -1.931 1.544 -4.623
H -0.340 0.165 -3.258
N -1.235 -1.860 0.766
O 0.615 -1.243 -1.309
H 0.319 0.328 0.764
F 0.760 -2.227 -3.307
C 0.512 -0.286 1.647
C 1.999 -0.649 1.688
H 3.920 0.306 1.889
C -0.319 -1.531 1.589

Rotational constants (GHz): 0.383, 0.216, 0.175

## c1cncc(Oc2cnc3[nH]cnc3c2)c1, C11H8N4O

24
c1cncc(Oc2cnc3[nH]cnc3c2)c1 C11H8N4O
N -0.944 0.685 3.669
C 1.226 -2.566 -3.301
H 1.847 -3.191 -3.929
C 0.878 -1.285 -1.304
C -0.798 0.810 2.299
C -0.337 1.737 4.153
H -1.783 -0.907 1.391
C 1.700 -2.088 -2.089
H -0.253 1.967 5.202
N 0.204 2.555 3.200
O -1.323 -0.244 -1.128
H 0.050 1.965 -1.222
H 1.216 -0.900 -0.353
H -1.777 -1.308 -3.390
C -0.894 0.459 -0.018
C -0.081 1.977 1.985
C -0.177 1.649 -0.212
H 2.697 -2.338 -1.758
H 0.703 3.414 3.343
N 0.245 2.429 0.782
C -1.225 0.006 1.247
C -0.390 -1.002 -1.786
C -0.785 -1.528 -3.017
N 0.000 -2.295 -3.764

Rotational constants (GHz): 1.767, 0.260, 0.259